Isomers, calculated (isolated molecules, 298.15 K)

C9H16O (±0.009 eV)

isomer: ΔH relative to the lowest isomer listed (eV)
C=C[C@H]1CO[C@H](C(C)C)C1: 0.022
C=C[C@H]1CO[C@@H](C(C)C)C1: 0.000

C19H27N3S (±0.014 eV)

Cc1cnccc1N[C@H](CCn1cccc1)[C@@H]1CCCC[C@@H]1S: 0.259
Cc1cnccc1N[C@H](CCn1cccc1)[C@H]1CCCC[C@@H]1S: 0.193
Cc1cnccc1N[C@H](CCn1cccc1)[C@@H]1CCCC[C@H]1S: 0.001
Cc1cnccc1N[C@H](CCn1cccc1)[C@H]1CCCC[C@H]1S: 0.000

C5H9BrO2 (±0.008 eV)

OC[C@H]1CO[C@H](Br)C1: 0.001
OC[C@H]1CO[C@@H](Br)C1: 0.000

C11H14BF2NO4 (±0.013 eV)

COC(=O)[C@H]1Cc2[nH]c(C(F)F)cc2[C@H](B(O)O)C1: 0.107
COC(=O)[C@H]1Cc2[nH]c(C(F)F)cc2[C@@H](B(O)O)C1: 0.000

C15H21N3OS (±0.04 eV)

CSc1ccc(/N=N/[C@H]2CN[C@H]3CCCOC[C@H]23)cc1: 1.813
C[C@H](c1cccc2nnn(C(C)(C)C)c12)[C@H]1COCS1: 1.060
CCO[C@H](C)c1cc2c(C)c(SC)c(N)c(C)c2nn1: 0.588
CC(=O)N1C[C@H](N)C[C@H]2[C@H](Cc3ccccn3)C[C@]21S: 0.000

C10H11N3O (±0.01 eV)

N#Cc1ccc(C/C(CN)=N/O)cc1: 0.027
N#Cc1ccc(C/C(CN)=N\O)cc1: 0.000